Heats of reaction, calculated (isolated molecules, 298.15 K, from a machine-learned potential, ±1.7 kJ/mol):

reaction: type, ΔH (kJ/mol)
[SiH3]CCBr + Cl = [SiH3]CCCl + Br: exchange of bromine for chlorine, 9.2
[SiH3]CCBr + C = CBr + CC[SiH3]: exchange of groups with methane, 19.2
[SiH3]CCBr + ClCl = [SiH3]C(Cl)CBr + Cl: chlorination of a saturated carbon, -112.0
[SiH3]CCBr + C = CCBr + C[SiH3]: exchange of groups with methane, -0.5